Bond strengths, calculated (gas phase, 298.15 K, some bonds left out, ±0.02 eV)

O=C1OC(S)CC1F

bond	radicals formed	bond dissociation enthalpy (eV)
C-F	O=C1[CH]CC(S)O1 + [F]	4.470
C-H	O=C1OC(S)[CH]C1F + [H]	4.317
C-H	O=C1O[C](S)CC1F + [H]	4.086
C-H	O=C1OC(S)C[C]1F + [H]	4.056
S-H	O=C1OC([S])CC1F + [H]	3.830
C-S	O=C1O[CH]CC1F + [SH]	3.159

CCCNC(=O)OCCO

bond	radicals formed	bond dissociation enthalpy (eV)
N-H	CCC[N]C(=O)OCCO + [H]	4.700
O-H	CCCNC(=O)OCC[O] + [H]	4.652
C-N	CCC[NH] + O=[C]OCCO	4.466
C-H	[CH2]CCNC(=O)OCCO + [H]	4.403
C-O	CCCN[C]=O + [O]CCO	4.344
C-H	CCCNC(=O)O[CH]CO + [H]	4.326
C-H	C[CH]CNC(=O)OCCO + [H]	4.305
C-N	[CH2]CC + [NH]C(=O)OCCO	4.242
C-O	[CH2]COC(=O)NCCC + [OH]	4.198
C-H	CC[CH]NC(=O)OCCO + [H]	4.083
C-H	CCCNC(=O)OC[CH]O + [H]	3.953
C-O	CCCNC([O])=O + [CH2]CO	3.949
C-C	[CH3] + [CH2]CNC(=O)OCCO	3.927
C-C	[CH2]OC(=O)NCCC + [CH2]O	3.817
C-C	[CH2]C + [CH2]NC(=O)OCCO	3.630

NCC(=O)NCc1ccncc1

bond	radicals formed	bond dissociation enthalpy (eV)
C-H	NCC(=O)NCc1[c]cncc1 + [H]	4.896
N-H	NCC(=O)[N]Cc1ccncc1 + [H]	4.753
C-H	NCC(=O)NCc1c[c]ncc1 + [H]	4.638
N-H	[NH]CC(=O)NCc1ccncc1 + [H]	4.328
C-N	NC[C]=O + [NH]Cc1ccncc1	4.244
C-C	[CH2]NC(=O)CN + [c]1ccncc1	4.136
C-N	[NH]C(=O)CN + [CH2]c1ccncc1	3.724
C-N	[NH2] + [CH2]C(=O)NCc1ccncc1	3.665
C-C	[CH2]N + O=[C]NCc1ccncc1	3.616
C-H	N[CH]C(=O)NCc1ccncc1 + [H]	3.603
C-H	NCC(=O)N[CH]c1ccncc1 + [H]	3.524

C#CCCC(=O)N=Cc1ccc(F)cc1

bond	radicals formed	bond dissociation enthalpy (eV)
C-H	[C]#CCCC(=O)N=Cc1ccc(F)cc1 + [H]	5.778
C-F	C#CCCC(=O)N=Cc1cc[c]cc1 + [F]	5.481
C-C	[C]#C + [CH2]CC(=O)N=Cc1ccc(F)cc1	5.405
C-H	C#CCCC(=O)N=Cc1c[c]c(F)cc1 + [H]	5.000
C-H	C#CCCC(=O)N=Cc1[c]cc(F)cc1 + [H]	4.946
C-C	[CH]=NC(=O)CCC#C + Fc1cc[c]cc1	4.723
C-H	C#CCCC(=O)N=[C]c1ccc(F)cc1 + [H]	4.349
C-H	C#CC[CH]C(=O)N=Cc1ccc(F)cc1 + [H]	4.036
C-H	C#C[CH]CC(=O)N=Cc1ccc(F)cc1 + [H]	3.890
C-N	C#CCC[C]=O + [N]=Cc1ccc(F)cc1	3.426
C-C	C#C[CH2] + [CH2]C(=O)N=Cc1ccc(F)cc1	3.182
C-C	C#CC[CH2] + O=[C]N=Cc1ccc(F)cc1	2.935

CC(=O)OC=CS

bond	radicals formed	bond dissociation enthalpy (eV)
C-H	CC(=O)O[C]=CS + [H]	4.978
C-H	CC(=O)OC=[C]S + [H]	4.654
C-O	CC([O])=O + [CH]=CS	4.368
C-H	[CH2]C(=O)OC=CS + [H]	4.260
C-C	[CH3] + O=[C]OC=CS	4.123
C-S	[CH]=COC(C)=O + [SH]	3.883
S-H	CC(=O)OC=C[S] + [H]	3.426
C-O	C[C]=O + [O]C=CS	2.824

N#Cc1ccc(C2=CC(B(O)O)C2)cc1

bond	radicals formed	bond dissociation enthalpy (eV)
B-O	N#Cc1ccc(C2=CC([B]O)C2)cc1 + [OH]	6.465
C-C	[C]#N + OB(O)C1C=C(c2cc[c]cc2)C1	5.812
C-C	N#Cc1cc[c]cc1 + OB(O)C1C=[C]C1	5.217
C-H	N#Cc1[c]cc(C2=CC(B(O)O)C2)cc1 + [H]	4.963
O-H	N#Cc1ccc(C2=CC(B([O])O)C2)cc1 + [H]	4.930
C-H	N#Cc1c[c]c(C2=CC(B(O)O)C2)cc1 + [H]	4.923
C-H	N#Cc1ccc(C2=[C]C(B(O)O)C2)cc1 + [H]	4.813
C-H	N#Cc1ccc(C2=CC(B(O)O)[CH]2)cc1 + [H]	3.977
C-B	N#Cc1ccc(C2=C[CH]C2)cc1 + O[B]O	3.821
C-H	N#Cc1ccc(C2=C[C](B(O)O)C2)cc1 + [H]	3.483

CC(=O)C1CCCC(CO)O1

bond	radicals formed	bond dissociation enthalpy (eV)
O-H	CC(=O)C1CCCC(C[O])O1 + [H]	4.621
C-H	CC(=O)C1CC[CH]C(CO)O1 + [H]	4.367
C-H	CC(=O)C1[CH]CCC(CO)O1 + [H]	4.354
C-H	CC(=O)C1C[CH]CC(CO)O1 + [H]	4.306
C-H	CC(=O)C1CCC[C](CO)O1 + [H]	4.188
C-O	[CH2]C1CCCC(C(C)=O)O1 + [OH]	4.171
C-H	[CH2]C(=O)C1CCCC(CO)O1 + [H]	4.145
C-H	CC(=O)C1CCCC([CH]O)O1 + [H]	4.140
C-C	CC(=O)C1CCC[CH]O1 + [CH2]O	3.761
C-C	[CH3] + O=[C]C1CCCC(CO)O1	3.727
C-C	C[C]=O + OCC1CCC[CH]O1	3.486

CC(C)CC(=O)NCN

bond	radicals formed	bond dissociation enthalpy (eV)
N-H	CC(C)CC(=O)[N]CN + [H]	4.691
N-H	CC(C)CC(=O)NC[NH] + [H]	4.457
C-H	[CH2]C(C)CC(=O)NCN + [H]	4.411
C-H	C[C](C)CC(=O)NCN + [H]	4.210
C-N	CC(C)C[C]=O + [NH]CN	4.201
C-H	CC(C)[CH]C(=O)NCN + [H]	4.103
C-H	CC(C)CC(=O)N[CH]N + [H]	4.057
C-N	CC(C)CC([NH])=O + [CH2]N	4.010
C-C	[CH3] + C[CH]CC(=O)NCN	3.872
C-C	[CH2]C(C)C + NCN[C]=O	3.829
C-C	C[CH]C + [CH2]C(=O)NCN	3.681
C-N	[CH2]NC(=O)CC(C)C + [NH2]	3.594